Relaxed molecules, computed positions (Å). Atoms in no particular order

atom x y z
C1 -0.50 -0.11 -0.31
H2 -0.07 -0.08 -3.05
H3 -0.53 0.87 -0.80
H4 -2.35 -0.84 -1.22
O5 2.23 2.58 2.31
H6 0.60 -1.97 -0.66
H7 2.94 2.35 1.70
O8 1.55 -0.39 -1.71
H9 0.75 -1.73 -3.16
C10 0.40 -1.01 -1.11
C11 1.10 0.84 1.11
H12 -3.51 -1.46 0.82
C13 -2.52 -1.04 0.86
C14 -1.88 -0.69 -0.26
C15 1.15 1.79 2.05
H16 0.32 1.98 2.71
H17 -2.06 -0.90 1.82
H18 1.91 0.63 0.43
O19 -0.02 0.05 1.02
C20 0.50 -0.86 -2.56

Bonds of each atom but hydrogen, with their lengths:
C1: H3 1.10, C10 1.50, C14 1.50, O19 1.42
O5: H7 0.96, C15 1.36
O8: C10 1.44, C20 1.43
C10: C1 1.50, H6 1.08, O8 1.44, C20 1.46
C11: C15 1.34, H18 1.08, O19 1.37
C13: H12 1.08, C14 1.34, H17 1.07
C14: C1 1.50, H4 1.08, C13 1.34
C15: O5 1.36, C11 1.34, H16 1.08
O19: C1 1.42, C11 1.37
C20: H2 1.08, O8 1.43, H9 1.09, C10 1.46

Double bonds: C11=C15, C13=C14

SMILES: C=C[C@@H](O/C=C/O)[C@H]1CO1

Atoms in the order of the SMILES: C13, C14, C1, O19, C11, C15, O5, C10, C20, O8

---

atom x y z
H1 -0.88 1.43 0.92
C2 -0.50 0.03 -1.98
F3 2.81 0.33 1.68
H4 -2.04 0.40 0.04
H5 1.49 0.89 0.39
O6 1.23 -1.71 1.93
H7 -1.56 -0.05 -2.22
H8 -0.98 -1.47 0.85
C9 0.79 -0.72 1.41
H10 0.04 0.42 -2.84
O11 -0.30 0.94 -0.92
N12 1.48 0.52 1.34
C13 -0.99 0.58 0.25
H14 -0.11 -0.96 -1.73
N15 -0.47 -0.61 0.88

Bonds of each atom but hydrogen, with their lengths:
C2: H7 1.09, H10 1.09, O11 1.41, H14 1.09
F3: N12 1.39
O6: C9 1.20
C9: O6 1.20, N12 1.42, N15 1.37
O11: C2 1.41, C13 1.41
N12: F3 1.39, H5 1.02, C9 1.42
C13: H1 1.09, H4 1.09, O11 1.41, N15 1.44
N15: H8 1.00, C9 1.37, C13 1.44

Double bond: O6=C9

SMILES: COCNC(=O)NF

Atoms in the order of the SMILES: C2, O11, C13, N15, C9, O6, N12, F3